Calculated bonds broken and formed (gas phase, 298.15 K, bond dissociation enthalpies in kcal/mol, ±0.6 kcal/mol):

CC(=O)NC1CCC(=O)C(C(=O)O)C1 + hydrogen sulfide, S -> CC(=O)S + NC1CCC(=O)C(C(=O)O)C1: ΔH 11.3 kcal/mol
  broken: C-N in CC(=O)NC1CCC(=O)C(C(=O)O)C1 97.1, S-H in hydrogen sulfide, S 90.9
  formed: C-S in CC(=O)S 74.1, N-H in NC1CCC(=O)C(C(=O)O)C1 102.6